Reaction thermochemistry (computed, isolated molecules, 298.15 K, from a machine-learned potential, ±0.7 kcal/mol)

| reaction | type | ΔH (kcal/mol) |
| --- | --- | --- |
| CC(=O)C(O)C(=O)OC[N+](=O)[O-] + water (O) ⇌ CC(O)(O)C(O)C(=O)OC[N+](=O)[O-] | hydration of the carbonyl group | -7.2 |
| CC(=O)C(O)C(=O)OC[N+](=O)[O-] + methane (C) ⇌ ethane (CC) + O=CC(O)C(=O)OC[N+](=O)[O-] | exchange of groups with methane | 12.2 |
| CC(=O)C(O)C(=O)OC[N+](=O)[O-] + hydroxylamine (NO) ⇌ CC(=NO)C(O)C(=O)OC[N+](=O)[O-] + water (O) | oxime formation | -10.2 |
| CC(=O)C(O)C(=O)OC[N+](=O)[O-] + methane (C) ⇌ CC(=O)CO + CC(=O)OC[N+](=O)[O-] | exchange of groups with methane | 1.2 |
| CC(=O)C(O)C(=O)OC[N+](=O)[O-] + methylamine (CN) ⇌ CN=C(C)C(O)C(=O)OC[N+](=O)[O-] + water (O) | imine formation with methylamine | -1.7 |
| CC(=O)C(O)C(=O)OC[N+](=O)[O-] + hydrogen ([H][H]) ⇌ CC(O)C(O)C(=O)OC[N+](=O)[O-] | hydrogenation of the C=O bond | -16.9 |
| CC(=O)C(O)C(=O)OC[N+](=O)[O-] + 3 hydrogen ([H][H]) ⇌ CC(=O)C(O)C(=O)OCN + 2 water (O) | reduction of the nitro group with hydrogen | -110.6 |
| CC(=O)C(O)C(=O)OC[N+](=O)[O-] + water (O) ⇌ CC(=O)C(O)C(=O)O + O=[N+]([O-])CO | hydrolysis of the C(=O)-O bond | -2.0 |
| CC(=O)COC(=O)C(C)O + methane (C) ⇌ CC(=O)COC(C)=O + ethanol (CCO) | exchange of groups with methane | 5.8 |
| CC(=O)COC(=O)C(C)O + methane (C) ⇌ CC(=O)COC=O + 2-propanol (CC(C)O) | exchange of groups with methane | 9.6 |
| CC(=O)COC(=O)C(C)O + hydroxylamine (NO) ⇌ CC(COC(=O)C(C)O)=NO + water (O) | oxime formation | -10.6 |
| CC(=O)COC(=O)C(C)O + hydrogen cyanide (C#N) ⇌ CC(O)C(=O)OCC(C)(O)C#N | addition of hydrogen cyanide to the carbonyl group | -11.1 |
| CC(=O)COC(=O)C(C)O + chlorine (ClCl) ⇌ CC(O)C(=O)OCC(=O)CCl + hydrogen chloride (Cl) | chlorination of a saturated carbon | -24.5 |
| CC(=O)COC(=O)C(C)O + water (O) ⇌ CC(=O)CO + lactic acid (CC(O)C(=O)O) | hydrolysis of the C(=O)-O bond | 1.2 |
| CC(=O)COC(=O)C(C)O + methanol (CO) ⇌ COC(C)(O)COC(=O)C(C)O | addition of methanol to the carbonyl group | -9.3 |
| CC(=O)COC(=O)C(C)O + water (O) ⇌ CC(O)C(=O)OCC(C)(O)O | hydration of the carbonyl group | -7.2 |
| CC(=O)COC(=O)C(O)C#N + water (O) ⇌ CC(=O)CO + N#CC(O)C(=O)O | hydrolysis of the C(=O)-O bond | 1.8 |
| CC(=O)COC(=O)C(O)C#N + water (O) ⇌ CC(O)(O)COC(=O)C(O)C#N | hydration of the carbonyl group | -7.5 |
| CC(=O)COC(=O)C(O)C#N + water (O) ⇌ CC(=O)COC(=O)C(O)C(N)=O | addition of water to the C≡N bond | -26.1 |
| CC(=O)COC(=O)C(O)C#N + hydrogen cyanide (C#N) ⇌ CC(O)(C#N)COC(=O)C(O)C#N | addition of hydrogen cyanide to the carbonyl group | -10.2 |
| CC(=O)COC(=O)C(O)C#N + hydrogen ([H][H]) ⇌ CC(O)COC(=O)C(O)C#N | hydrogenation of the C=O bond | -16.7 |
| CC(=O)COC(=O)C(O)C#N + methane (C) ⇌ acetaldehyde (CC=O) + CCOC(=O)C(O)C#N | exchange of groups with methane | 6.3 |
| CC(=O)COC(=O)C(O)C#N + methanol (CO) ⇌ COC(C)(O)COC(=O)C(O)C#N | addition of methanol to the carbonyl group | -9.9 |
| CC(=O)COC(=O)C(O)C#N + methylamine (CN) ⇌ CN=C(C)COC(=O)C(O)C#N + water (O) | imine formation with methylamine | -1.5 |
| CC(=O)COC(=O)C(O)C(=O)O + water (O) ⇌ CC(O)(O)COC(=O)C(O)C(=O)O | hydration of the carbonyl group | -6.9 |
| CC(=O)COC(=O)C(O)C(=O)O + water (O) ⇌ CC(=O)CO + O=C(O)C(O)C(=O)O | hydrolysis of the C(=O)-O bond | -1.5 |
| CC(=O)COC(=O)C(O)C(=O)O + chlorine (ClCl) ⇌ CC(=O)COC(=O)C(O)(Cl)C(=O)O + hydrogen chloride (Cl) | chlorination of a saturated carbon | -24.8 |
| CC(=O)COC(=O)C(O)C(=O)O + methanol (CO) ⇌ COC(=O)C(O)C(=O)OCC(C)=O + water (O) | esterification with methanol | -5.4 |
| CC(=O)COC(=O)C(O)C(=O)O + methane (C) ⇌ acetone (CC(C)=O) + COC(=O)C(O)C(=O)O | exchange of groups with methane | 2.5 |
| CC(=O)COC(=O)C(O)C(=O)O + hydrogen cyanide (C#N) ⇌ CC(O)(C#N)COC(=O)C(O)C(=O)O | addition of hydrogen cyanide to the carbonyl group | -11.5 |
| CC(=O)COC(=O)C(O)C(=O)O ⇌ CC(=O)COC(=O)CO + carbon dioxide (O=C=O) | loss of carbon dioxide | -8.9 |
| CC(=O)COC(=O)C(O)C(=O)O + hydroxylamine (NO) ⇌ CC(COC(=O)C(O)C(=O)O)=NO + water (O) | oxime formation | -10.2 |
| CC(=O)COC(=O)C(O)C(C)=O + hydrogen ([H][H]) ⇌ CC(=O)C(O)C(=O)OCC(C)O | hydrogenation of the C=O bond | -14.2 |
| CC(=O)COC(=O)C(O)C(C)=O + chlorine (ClCl) ⇌ CC(=O)C(Cl)OC(=O)C(O)C(C)=O + hydrogen chloride (Cl) | chlorination of a saturated carbon | -24.5 |
| CC(=O)COC(=O)C(O)C(C)=O + methylamine (CN) ⇌ CN=C(C)C(O)C(=O)OCC(C)=O + water (O) | imine formation with methylamine | -2.6 |
| CC(=O)COC(=O)C(O)C(C)=O + methane (C) ⇌ CC(=O)COC(=O)C(C)O + acetaldehyde (CC=O) | exchange of groups with methane | 7.6 |
| CC(=O)COC(=O)C(O)C(C)=O ⇌ CC(=O)COC(=O)C(=O)C(C)=O + hydrogen ([H][H]) | loss of hydrogen from the alcohol | 28.8 |
| CC(=O)COC(=O)C(O)C(C)=O + water (O) ⇌ CC(=O)C(O)C(=O)O + CC(=O)CO | hydrolysis of the C(=O)-O bond | -0.1 |
| CC(=O)COC(=O)C(O)C(C)=O + methane (C) ⇌ acetone (CC(C)=O) + COC(=O)C(O)C(C)=O | exchange of groups with methane | 4.4 |
| CC(=O)COC(=O)C(O)C(C)=O + methanol (CO) ⇌ COC(C)(O)C(O)C(=O)OCC(C)=O | addition of methanol to the carbonyl group | -9.3 |
| CC(=O)COC(=O)C(O)C1CC1 + methane (C) ⇌ CC(=O)COC(=O)CO + methylcyclopropane (CC1CC1) | exchange of groups with methane | 6.6 |
| CC(=O)COC(=O)C(O)C1CC1 + methylamine (CN) ⇌ CN=C(C)COC(=O)C(O)C1CC1 + water (O) | imine formation with methylamine | -0.5 |
| CC(=O)COC(=O)C(O)C1CC1 + chlorine (ClCl) ⇌ CC(=O)C(Cl)OC(=O)C(O)C1CC1 + hydrogen chloride (Cl) | chlorination of a saturated carbon | -25.9 |
| CC(=O)COC(=O)C(O)C1CC1 + methanol (CO) ⇌ COC(C)(O)COC(=O)C(O)C1CC1 | addition of methanol to the carbonyl group | -10.0 |
| CC(=O)COC(=O)C(O)C1CC1 ⇌ CC(=O)COC(=O)C(=O)C1CC1 + hydrogen ([H][H]) | loss of hydrogen from the alcohol | 19.4 |
| CC(=O)COC(=O)C(O)C1CC1 + hydrogen cyanide (C#N) ⇌ CC(O)(C#N)COC(=O)C(O)C1CC1 | addition of hydrogen cyanide to the carbonyl group | -12.3 |
| CC(=O)COC(=O)C(O)C1CC1 + chlorine (ClCl) ⇌ CC(=O)COC(=O)C(O)(Cl)C1CC1 + hydrogen chloride (Cl) | chlorination of a saturated carbon | -31.9 |
| CC(=O)COC(=O)C(O)C1CC1 ⇌ CC(=O)COC(=O)C=C1CC1 + water (O) | loss of water | 19.2 |
| CC(=O)COC(=O)C(O)Cl + hydroxylamine (NO) ⇌ CC(COC(=O)C(O)Cl)=NO + water (O) | oxime formation | -10.8 |
| CC(=O)COC(=O)C(O)Cl ⇌ CC(=O)COC(=O)C(=O)Cl + hydrogen ([H][H]) | loss of hydrogen from the alcohol | 20.3 |
| CC(=O)COC(=O)C(O)Cl + water (O) ⇌ CC(O)(O)COC(=O)C(O)Cl | hydration of the carbonyl group | -7.5 |
| CC(=O)COC(=O)C(O)Cl + methanol (CO) ⇌ COC(C)(O)COC(=O)C(O)Cl | addition of methanol to the carbonyl group | -10.1 |
| CC(=O)COC(=O)C(O)Cl + water (O) ⇌ CC(=O)COC(=O)C(O)O + hydrogen chloride (Cl) | exchange of chlorine for hydroxyl | 0.3 |
| CC(=O)COC(=O)C(O)Cl + water (O) ⇌ CC(=O)CO + O=C(O)C(O)Cl | hydrolysis of the C(=O)-O bond | 1.3 |
| CC(=O)COC(=O)C(O)Cl + hydrogen ([H][H]) ⇌ CC(O)COC(=O)C(O)Cl | hydrogenation of the C=O bond | -17.4 |
| CC(=O)COC(=O)C(O)Cl + methane (C) ⇌ ethane (CC) + O=CCOC(=O)C(O)Cl | exchange of groups with methane | 11.0 |
| CC(=O)COC(=O)C(O)N(C)C + hydrogen cyanide (C#N) ⇌ CN(C)C(O)C(=O)OCC(C)(O)C#N | addition of hydrogen cyanide to the carbonyl group | -14.3 |
| CC(=O)COC(=O)C(O)N(C)C + chlorine (ClCl) ⇌ CC(=O)COC(=O)C(O)N(C)CCl + hydrogen chloride (Cl) | chlorination of a saturated carbon | -32.6 |
| CC(=O)COC(=O)C(O)N(C)C + water (O) ⇌ CN(C)C(O)C(=O)OCC(C)(O)O | hydration of the carbonyl group | -6.6 |
| CC(=O)COC(=O)C(O)N(C)C + methane (C) ⇌ acetaldehyde (CC=O) + CCOC(=O)C(O)N(C)C | exchange of groups with methane | 6.4 |
| CC(=O)COC(=O)C(O)N(C)C ⇌ CC(=O)COC(=O)C(=O)N(C)C + hydrogen ([H][H]) | loss of hydrogen from the alcohol | 5.3 |
| CC(=O)COC(=O)C(O)N(C)C + water (O) ⇌ CC(=O)CO + CN(C)C(O)C(=O)O | hydrolysis of the C(=O)-O bond | -0.9 |
| CC(=O)COC(=O)C(O)N(C)C + hydrogen ([H][H]) ⇌ CC(O)COC(=O)C(O)N(C)C | hydrogenation of the C=O bond | -15.1 |
| CC(=O)COC(=O)C(O)N(C)C + chlorine (ClCl) ⇌ CC(=O)COC(=O)C(O)(Cl)N(C)C + hydrogen chloride (Cl) | chlorination of a saturated carbon | -30.6 |
| CC(=O)COC(=O)C(O)OC(C)=O + hydrogen ([H][H]) ⇌ CC(=O)OC(O)C(=O)OCC(C)O | hydrogenation of the C=O bond | -15.3 |
| CC(=O)COC(=O)C(O)OC(C)=O + methanol (CO) ⇌ COC(C)(O)COC(=O)C(O)OC(C)=O | addition of methanol to the carbonyl group | -12.1 |
| CC(=O)COC(=O)C(O)OC(C)=O + methylamine (CN) ⇌ CN=C(C)COC(=O)C(O)OC(C)=O + water (O) | imine formation with methylamine | -1.3 |
| CC(=O)COC(=O)C(O)OC(C)=O + chlorine (ClCl) ⇌ CC(=O)OC(O)C(=O)OC(Cl)C(C)=O + hydrogen chloride (Cl) | chlorination of a saturated carbon | -26.0 |
| CC(=O)COC(=O)C(O)OC(C)=O + hydroxylamine (NO) ⇌ CC(=O)OC(O)C(=O)OCC(C)=NO + water (O) | oxime formation | -10.8 |
| CC(=O)COC(=O)C(O)OC(C)=O + water (O) ⇌ CC(=O)OC(O)C(=O)OCC(C)(O)O | hydration of the carbonyl group | -8.5 |
| CC(=O)COC(=O)C(O)OC(C)=O + methane (C) ⇌ CC(=O)COC(C)=O + CC(=O)OCO | exchange of groups with methane | -0.3 |
| CC(=O)COC(=O)C(O)OC(C)=O ⇌ CC(=O)COC(=O)C(=O)OC(C)=O + hydrogen ([H][H]) | loss of hydrogen from the alcohol | 18.7 |
| CC(=O)COC(=O)C(O)S + chlorine (ClCl) ⇌ O=C(CCl)COC(=O)C(O)S + hydrogen chloride (Cl) | chlorination of a saturated carbon | -24.3 |
| CC(=O)COC(=O)C(O)S + hydrogen ([H][H]) ⇌ CC(O)COC(=O)C(O)S | hydrogenation of the C=O bond | -15.2 |
| CC(=O)COC(=O)C(O)S + hydroxylamine (NO) ⇌ CC(COC(=O)C(O)S)=NO + water (O) | oxime formation | -10.7 |
| CC(=O)COC(=O)C(O)S + hydrogen cyanide (C#N) ⇌ CC(O)(C#N)COC(=O)C(O)S | addition of hydrogen cyanide to the carbonyl group | -10.2 |
| CC(=O)COC(=O)C(O)S ⇌ CC(=O)COC(=O)C(=O)S + hydrogen ([H][H]) | loss of hydrogen from the alcohol | 16.4 |
| CC(=O)COC(=O)C(O)S + methanol (CO) ⇌ COC(C)(O)COC(=O)C(O)S | addition of methanol to the carbonyl group | -9.5 |
| CC(=O)COC(=O)C(O)S + water (O) ⇌ CC(O)(O)COC(=O)C(O)S | hydration of the carbonyl group | -7.8 |
| CC(=O)COC(=O)C(O)S + methylamine (CN) ⇌ CN=C(C)COC(=O)C(O)S + water (O) | imine formation with methylamine | -0.8 |
| CC(=O)COC(=O)C(O)c1ccccc1 + water (O) ⇌ CC(=O)CO + O=C(O)C(O)c1ccccc1 | hydrolysis of the C(=O)-O bond | 1.9 |
| CC(=O)COC(=O)C(O)c1ccccc1 + chlorine (ClCl) ⇌ O=C(CCl)COC(=O)C(O)c1ccccc1 + hydrogen chloride (Cl) | chlorination of a saturated carbon | -24.0 |
| CC(=O)COC(=O)C(O)c1ccccc1 + nitric acid (O[N+](=O)[O-]) ⇌ CC(=O)COC(=O)C(O)c1cccc([N+](=O)[O-])c1 + water (O) | nitration of the aromatic ring with nitric acid | -30.2 |
| CC(=O)COC(=O)C(O)c1ccccc1 + methanol (CO) ⇌ COC(C)(O)COC(=O)C(O)c1ccccc1 | addition of methanol to the carbonyl group | -9.9 |
| CC(=O)COC(=O)C(O)c1ccccc1 + hydrogen ([H][H]) ⇌ CC(O)COC(=O)C(O)c1ccccc1 | hydrogenation of the C=O bond | -16.7 |
| CC(=O)COC(=O)C(O)c1ccccc1 + water (O) ⇌ CC(O)(O)COC(=O)C(O)c1ccccc1 | hydration of the carbonyl group | -7.5 |
| CC(=O)COC(=O)C(O)c1ccccc1 + chlorine (ClCl) ⇌ CC(=O)COC(=O)C(O)c1ccc(Cl)cc1 + hydrogen chloride (Cl) | chlorination of the aromatic ring | -28.7 |
| CC(=O)COC(=O)C(O)c1ccccc1 ⇌ CC(=O)COC(=O)C(=O)c1ccccc1 + hydrogen ([H][H]) | loss of hydrogen from the alcohol | 19.9 |
| CC(=O)NC(O)C(=O)OCC#N + water (O) ⇌ acetic acid (CC(=O)O) + N#CCOC(=O)C(N)O | hydrolysis of the C(=O)-N bond | 3.9 |
| CC(=O)NC(O)C(=O)OCC#N + water (O) ⇌ CC(=O)NC(O)C(=O)OCC(N)=O | addition of water to the C≡N bond | -25.3 |
| CC(=O)NC(O)C(=O)OCC#N + water (O) ⇌ CC(=O)NC(O)C(=O)O + N#CCO | hydrolysis of the C(=O)-O bond | -1.1 |
| CC(=O)NC(O)C(=O)OCC#N + chlorine (ClCl) ⇌ CC(=O)NC(O)(Cl)C(=O)OCC#N + hydrogen chloride (Cl) | chlorination of a saturated carbon | -28.7 |
| CC(=O)NC(O)C(=O)OCC#N ⇌ CC(=O)NC(=O)C(=O)OCC#N + hydrogen ([H][H]) | loss of hydrogen from the alcohol | 13.3 |
| CC(=O)NC(O)C(=O)OCC#N + chlorine (ClCl) ⇌ CC(=O)NC(O)C(=O)OC(Cl)C#N + hydrogen chloride (Cl) | chlorination of a saturated carbon | -22.6 |
| CC(=O)NC(O)C(=O)OCC#N + methane (C) ⇌ CC(=O)NCO + CC(=O)OCC#N | exchange of groups with methane | 1.4 |
| CC(=O)NC(O)C(=O)OCC#N + methane (C) ⇌ acetonitrile (CC#N) + COC(=O)C(O)NC(C)=O | exchange of groups with methane | -3.7 |